Conformers, computed (isolated molecules, atoms numbered as in the SMILES, hydrogens last, ±0.1 kcal/mol):

CC(C)(C)[C@H](Br)c1cnncn1:

| conformer | shape | relative energy (kcal/mol) |
| --- | --- | --- |
| 1 | C1-C2-C5-Br6 -179°; C2-C5-C7-C8 77° | 0.00 |
| 2 | C1-C2-C5-Br6 -66°; C2-C5-C7-C8 -119° | 1.35 |

Cc1ccc(/C=N\OC(=O)C[N+](=O)[O-])cc1:

| conformer | shape | relative energy (kcal/mol) |
| --- | --- | --- |
| 1 | C4-C5-C6-N7 -1°; C6-N7-O8-C9 -178°; N7-O8-C9-O10 -179°; O8-C9-C11-N12 178°; C9-C11-N12-O13 91° | 0.00 |
| 2 | C4-C5-C6-N7 -3°; C6-N7-O8-C9 176°; N7-O8-C9-O10 178°; O8-C9-C11-N12 -65°; C9-C11-N12-O13 158° | 0.09 |
| 3 | C4-C5-C6-N7 -22°; C6-N7-O8-C9 -175°; N7-O8-C9-O10 0°; O8-C9-C11-N12 4°; C9-C11-N12-O13 -94° | 0.54 |
| 4 | C4-C5-C6-N7 -4°; C6-N7-O8-C9 -180°; N7-O8-C9-O10 0°; O8-C9-C11-N12 0°; C9-C11-N12-O13 87° | 0.64 |

CN(C)c1cc(C(C)(C)C)no1:

| conformer | shape | relative energy (kcal/mol) |
| --- | --- | --- |
| 1 | C1-N2-C4-C5 -153°; C5-C6-C7-C8 175° | 0.00 |
| 2 | C1-N2-C4-C5 15°; C5-C6-C7-C8 8° | 0.75 |

C[Si](C)(C)[C@H]1CCC[C@H]1C#CN1CCCOC1:

| conformer | shape | relative energy (kcal/mol) |
| --- | --- | --- |
| 1 | C1-Si2-C5-C6 -36° | 0.00 |
| 2 | C1-Si2-C5-C6 -81° | 1.31 |
| 3 | C1-Si2-C5-C6 158° | 1.37 |
| 4 | C1-Si2-C5-C6 81° | 5.47 |
| 5 | C1-Si2-C5-C6 -48° | 5.70 |

C[Si](C)(C)[C@H]1CCC[C@@H]1C#CN1CCCOC1:

| conformer | shape | relative energy (kcal/mol) |
| --- | --- | --- |
| 1 | C1-Si2-C5-C6 170° | 0.00 |
| 2 | C1-Si2-C5-C6 -63° | 0.65 |
| 3 | C1-Si2-C5-C6 -54° | 5.14 |
| 4 | C1-Si2-C5-C6 54° | 5.22 |
| 5 | C1-Si2-C5-C6 62° | 6.53 |

CC(=O)OCNS(=O)(=O)CBr:

| conformer | shape | relative energy (kcal/mol) |
| --- | --- | --- |
| 1 | C1-C2-O4-C5 -179°; C2-O4-C5-N6 67°; O4-C5-N6-S7 83°; C5-N6-S7-O8 -6°; N6-S7-C10-Br11 -60° | 0.00 |
| 2 | C1-C2-O4-C5 -176°; C2-O4-C5-N6 87°; O4-C5-N6-S7 -113°; C5-N6-S7-O8 -163°; N6-S7-C10-Br11 51° | 0.00 |
| 3 | C1-C2-O4-C5 -178°; C2-O4-C5-N6 67°; O4-C5-N6-S7 71°; C5-N6-S7-O8 -116°; N6-S7-C10-Br11 59° | 0.69 |
| 4 | C1-C2-O4-C5 179°; C2-O4-C5-N6 -67°; O4-C5-N6-S7 -75°; C5-N6-S7-O8 -7°; N6-S7-C10-Br11 -178° | 1.83 |